# Isomers (calculated, isolated molecules, 298.15 K, ±0.8 kcal/mol)

## C13H9N3O2

isomer: relative enthalpy (kcal/mol)
N#Cc1ccc(-c2nccc(CC(=O)O)n2)cc1: 0.0
N#Cc1ccc(N(C(=O)O)c2ccncc2)cc1: 7.2
O=C(Nc1cccc2ccccc12)c1ncon1: 26.9
O=C(Cc1ccno1)c1ccc2cncnc2c1: 46.3

## C15H16O3

CC(=O)O[C@@H](Cc1ccco1)c1ccc(C)cc1: 0.0
CC(=O)O[C@@H](Cc1ccc(C)cc1)c1ccco1: 0.5
COc1ccc(CC(O)(O)c2ccccc2)cc1: 0.6
COc1ccc([C@H]2C=C[C@@H](C(=O)OC)C=C2)cc1: 24.1
C=C[C@@H](OC(=O)CC#CC)c1ccc(OC)cc1: 54.4
C#CC[C@@H](C=C)OC(=O)Cc1ccc(OC)cc1: 56.0

## C14H14N2O2

Nc1ccc(CC(=O)OCc2ccncc2)cc1: 0.0
N=C(Cc1ccncc1)OCOc1ccccc1: 21.6
NC[C@@H](c1ccccc1)c1ccc([N+](=O)[O-])cc1: 65.5
CN(C)c1ccc(-c2ccc([N+](=O)[O-])cc2)cc1: 70.6